**Conformers, calculated (isolated molecules, atoms numbered as in the SMILES, hydrogens last, ±0.1 kcal/mol)**

**CC(=O)O[C@@H](CN)C(C)=O**

conformer	shape	energy above the lowest (kcal/mol)
1	C1-C2-O4-C5 -179°; C2-O4-C5-C6 162°; O4-C5-C6-N7 61°; C5-C6-N7-H17 -73°; O4-C5-C8-C9 -8°	0.00
2	C1-C2-O4-C5 170°; C2-O4-C5-C6 164°; O4-C5-C6-N7 69°; C5-C6-N7-H17 -60°; O4-C5-C8-C9 -175°	0.04
3	C1-C2-O4-C5 176°; C2-O4-C5-C6 180°; O4-C5-C6-N7 178°; C5-C6-N7-H17 -85°; O4-C5-C8-C9 139°	1.00
4	C1-C2-O4-C5 -178°; C2-O4-C5-C6 168°; O4-C5-C6-N7 -171°; C5-C6-N7-H17 65°; O4-C5-C8-C9 -19°	1.01
5	C1-C2-O4-C5 -180°; C2-O4-C5-C6 84°; O4-C5-C6-N7 -172°; C5-C6-N7-H17 66°; O4-C5-C8-C9 -16°	1.47

**CSc1cccc(NC(=O)C[N+](=O)[O-])c1**

conformer	shape	energy above the lowest (kcal/mol)
1	C1-S2-C3-C4 -180°; C6-C7-N8-C9 179°; C7-N8-C9-O10 2°; N8-C9-C11-N12 36°; C9-C11-N12-O13 114°; hydrogen bond N8-H···O14 2.00 Å	0.00
2	C1-S2-C3-C4 2°; C6-C7-N8-C9 4°; C7-N8-C9-O10 -3°; N8-C9-C11-N12 -36°; C9-C11-N12-O13 65°; hydrogen bond N8-H···O13 2.00 Å	0.81

**C=Cc1ccc2ccc([N+](=O)[O-])nc2c1**

conformer	shape	energy above the lowest (kcal/mol)
1	C1-C2-C3-C4 2°; C8-C9-N10-O11 1°	0.00
2	C1-C2-C3-C4 179°; C8-C9-N10-O11 -179°	0.72

**O=C[C@@H]1CCC[C@@H](F)N1**

conformer	shape	energy above the lowest (kcal/mol)
1	O1-C2-C3-C4 135°; C2 on C3 equatorial; F8 on C7 axial	0.00
2	O1-C2-C3-C4 -52°; C2 on C3 equatorial; F8 on C7 axial	1.63
3	O1-C2-C3-C4 131°; C2 on C3 axial; F8 on C7 equatorial	4.71
4	O1-C2-C3-C4 -23°	5.56

**O=C[C@@H]1CCC[C@H](F)N1**

conformer	shape	energy above the lowest (kcal/mol)
1	O1-C2-C3-C4 139°; C2 on C3 equatorial; F8 on C7 equatorial	0.00
2	O1-C2-C3-C4 -12°; C2 on C3 equatorial; F8 on C7 equatorial	1.01
3	O1-C2-C3-C4 -22°	2.68
4	O1-C2-C3-C4 -106°	2.72

**O=C1NC[C@@H]1c1ccc(Cl)cc1**

conformer	shape	energy above the lowest (kcal/mol)
1	C4-C5-C6-C7 -139°	0.00
2	C4-C5-C6-C7 -90°	0.17